Geometry, computed (gas phase, Å, at the energy minimum)

**O=CCCBr, C3H5BrO**

Rotational constants (GHz): 16.499, 1.096, 1.041

10
O=CCCBr
Br 1.70 -1.11 -1.87
H 1.68 0.20 0.23
H -1.08 -0.56 -0.86
H -0.32 0.99 -1.07
C -1.00 0.61 0.90
O -0.46 0.51 1.97
H -2.00 1.08 0.81
C -0.39 0.14 -0.39
H 0.91 -1.37 0.46
C 0.97 -0.50 -0.18

**C#C[C@H](CC=O)CC(N)=O, C7H9NO2**

Rotational constants (GHz): 1.776, 1.059, 0.764

19
C#C[C@H](CC=O)CC(N)=O
O -2.13 -1.98 0.37
H 4.25 -0.57 -0.02
C 3.19 -0.60 -0.14
C -1.64 -0.92 0.75
O -0.34 2.35 0.23
C -0.15 -0.77 0.92
N -2.39 0.17 1.04
H 0.22 -1.65 1.44
C 0.54 -0.69 -0.45
H -3.37 0.13 0.82
H 0.27 -1.58 -1.01
C 2.00 -0.66 -0.29
H 0.10 0.11 1.52
H -1.02 0.47 -1.40
H -1.94 1.08 1.08
C 0.06 0.53 -1.27
H 0.55 0.51 -2.25
H 1.38 2.26 -0.79
C 0.40 1.82 -0.57